Calculated conformers (gas phase, atoms numbered as in the SMILES, hydrogens last, machine-learned potential, ±0.4 kJ/mol):

C#C[C@@H]1CC[C@@H](Cl)[C@@H]1C

conformer  shape                    energy above the lowest (kJ/mol)
1          differs in other angles  0.00
2          differs in other angles  0.41

C#C[C@@H]1CC[C@@H](Cl)[C@H]1C

conformer  shape                    energy above the lowest (kJ/mol)
1          differs in other angles  0.00
2          differs in other angles  8.28

C#C[C@@H]1CC[C@H](Cl)[C@@H]1C

conformer  shape                    energy above the lowest (kJ/mol)
1          differs in other angles  0.00
2          differs in other angles  0.43
3          differs in other angles  3.95

C#C[C@@H]1CC[C@@H](F)[C@@H](C(=O)Oc2ncncn2)C1

conformer  shape                                                                                                                energy above the lowest (kJ/mol)
1          C6-C8-C9-O10 122°; C8-C9-O11-C12 -180°; C9-O11-C12-N13 -94°; C2 on C3 axial; F7 on C6 axial; C9 on C8 equatorial     0.00
2          C6-C8-C9-O10 122°; C8-C9-O11-C12 173°; C9-O11-C12-N13 -72°; C2 on C3 axial; F7 on C6 axial; C9 on C8 equatorial      0.07
3          C6-C8-C9-O10 -49°; C8-C9-O11-C12 -177°; C9-O11-C12-N13 74°; C2 on C3 axial; F7 on C6 axial; C9 on C8 equatorial      3.80
4          C6-C8-C9-O10 70°; C8-C9-O11-C12 177°; C9-O11-C12-N13 -76°; C2 on C3 equatorial; F7 on C6 equatorial; C9 on C8 axial  9.75
5          C6-C8-C9-O10 -13°; C8-C9-O11-C12 58°; C9-O11-C12-N13 19°; C2 on C3 axial; F7 on C6 axial; C9 on C8 equatorial        11.66

C#C[C@@H]1CC[C@H](F)[C@@H](C(=O)Oc2ncncn2)C1

conformer  shape                                                                                                                    energy above the lowest (kJ/mol)
1          C6-C8-C9-O10 37°; C8-C9-O11-C12 -169°; C9-O11-C12-N13 70°; C2 on C3 axial; F7 on C6 equatorial; C9 on C8 equatorial      0.00
2          C6-C8-C9-O10 -5°; C8-C9-O11-C12 -169°; C9-O11-C12-N13 65°; C2 on C3 equatorial; F7 on C6 axial; C9 on C8 axial           0.35
3          C6-C8-C9-O10 127°; C8-C9-O11-C12 172°; C9-O11-C12-N13 -73°; C2 on C3 equatorial; F7 on C6 axial; C9 on C8 axial          1.36
4          C6-C8-C9-O10 128°; C8-C9-O11-C12 -174°; C9-O11-C12-N13 75°; C2 on C3 equatorial; F7 on C6 axial; C9 on C8 axial          2.23
5          C6-C8-C9-O10 -132°; C8-C9-O11-C12 -177°; C9-O11-C12-N13 -110°; C2 on C3 axial; F7 on C6 equatorial; C9 on C8 equatorial  3.18

C#C[C@@H]1CC[C@@](N)([C@H](CS)c2nncnc2S(N)(=O)=O)NCN1

conformer  shape                                                                                                                             energy above the lowest (kJ/mol)
1          C5-C6-N7-H30 -44°; C5-C6-C8-C9 -176°; C6-C8-C9-S10 177°; C8-C9-S10-H35 -56°; C6-C8-C11-N12 69°; hydrogen bond N21-H···N12 2.12 Å  0.00
2          C5-C6-N7-H30 49°; C5-C6-C8-C9 50°; C6-C8-C9-S10 177°; C8-C9-S10-H35 -52°; C6-C8-C11-N12 73°; hydrogen bond N7-H···O19 2.26 Å      7.22
3          C5-C6-N7-H30 -53°; C5-C6-C8-C9 51°; C6-C8-C9-S10 177°; C8-C9-S10-H35 -50°; C6-C8-C11-N12 77°; hydrogen bond N7-H···O19 2.24 Å     10.07
4          C5-C6-N7-H30 52°; C5-C6-C8-C9 -73°; C6-C8-C9-S10 169°; C8-C9-S10-H35 163°; C6-C8-C11-N12 71°; hydrogen bond N21-H···O20 2.11 Å    10.36
5          C5-C6-N7-H30 45°; C5-C6-C8-C9 55°; C6-C8-C9-S10 165°; C8-C9-S10-H35 174°; C6-C8-C11-N12 75°; hydrogen bond N7-H···O20 2.11 Å      30.33